Isomers of C11H17NO2, calculated (gas phase, 298.15 K, machine-learned potential, ±1 kJ/mol)

{"isomer": "Cc1ccc(C[C@@H](O)[C@@H](O)CN)cc1", "relative_enthalpy_kj_per_mol": 0}
{"isomer": "Cc1ccc(C[C@@H](O)[C@H](O)CN)cc1", "relative_enthalpy_kj_per_mol": 0}